## Electron affinities of radicals, computed (gas phase, 298.15 K, machine-learned potential, ±2 kJ/mol)

radical,anion,electron affinity (kJ/mol)
C[N]C1CCCNCN1,C[N-]C1CCCNCN1,98
CNC1CCC[N]CN1,CNC1CCC[N-]CN1,92
CNC1CCCNC[N]1,CNC1CCCNC[N-]1,114